**Conformers of C[C@@H]1CC[C@@H]1[C@@H]1CO1, calculated (gas phase, atoms numbered as in the SMILES, hydrogens last, ±0.1 kcal/mol)**

conformer: shape | energy above the lowest (kcal/mol)
1: C4-C5-C6-C7 41° | 0.00
2: C4-C5-C6-C7 159° | 0.89
3: C4-C5-C6-C7 158° | 1.00
4: C4-C5-C6-C7 -76° | 3.83
5: C4-C5-C6-C7 -71° | 3.88